**Conformers of COC(=O)CC(=O)c1cccc(F)c1 (calculated, isolated molecules, atoms numbered as in the SMILES, hydrogens last, ±0.4 kJ/mol)**

conformer: shape | ΔE (kJ/mol)
1: C1-O2-C3-O4 0°; O2-C3-C5-C6 47°; C3-C5-C6-O7 -120°; C5-C6-C8-C9 7° | 0.0
2: C1-O2-C3-O4 5°; O2-C3-C5-C6 82°; C3-C5-C6-O7 1°; C5-C6-C8-C9 -2° | 2.0
3: C1-O2-C3-O4 3°; O2-C3-C5-C6 87°; C3-C5-C6-O7 -4°; C5-C6-C8-C9 -176° | 2.7
4: C1-O2-C3-O4 -1°; O2-C3-C5-C6 142°; C3-C5-C6-O7 118°; C5-C6-C8-C9 173° | 3.2
5: C1-O2-C3-O4 0°; O2-C3-C5-C6 -168°; C3-C5-C6-O7 103°; C5-C6-C8-C9 3° | 4.1